Effects of one substituent, computed (isolated molecules, 298.15 K, from a machine-learned potential, ±0.02 eV)

Bond dissociation enthalpy

substituent      molecule                      product                           bond dissociation enthalpy (eV)
bromo            NCOC(=O)c1cccc(Br)c1          NCO[C]=O + Brc1c[c]ccc1           4.598
mercapto         NCOC(=O)c1cccc(S)c1           NCO[C]=O + Sc1c[c]ccc1            4.603
H                NCOC(=O)c1ccccc1              NCO[C]=O + [c]1ccccc1             4.607
methyl           Cc1cccc(C(=O)OCN)c1           Cc1c[c]ccc1 + NCO[C]=O            4.608
cyano            N#Cc1cccc(C(=O)OCN)c1         N#Cc1c[c]ccc1 + NCO[C]=O          4.612
amino            NCOC(=O)c1cccc(N)c1           NCO[C]=O + Nc1c[c]ccc1            4.612
methylsulfonyl   CS(=O)(=O)c1cccc(C(=O)OCN)c1  CS(=O)(=O)c1c[c]ccc1 + NCO[C]=O   4.613
carboxy          NCOC(=O)c1cccc(C(=O)O)c1      NCO[C]=O + O=C(O)c1c[c]ccc1       4.614
hydroxymethyl    NCOC(=O)c1cccc(CO)c1          NCO[C]=O + OCc1c[c]ccc1           4.615
trifluoromethyl  NCOC(=O)c1cccc(C(F)(F)F)c1    NCO[C]=O + FC(F)(F)c1c[c]ccc1     4.617
methoxy          COc1cccc(C(=O)OCN)c1          COc1c[c]ccc1 + NCO[C]=O           4.619
cyclopropyl      NCOC(=O)c1cccc(C2CC2)c1       NCO[C]=O + [c]1cccc(C2CC2)c1      4.633
chloro           NCOC(=O)c1cccc(Cl)c1          NCO[C]=O + Clc1c[c]ccc1           4.660
formyl           NCOC(=O)c1cccc(C=O)c1         NCO[C]=O + O=Cc1c[c]ccc1          4.668
methoxycarbonyl  COC(=O)c1cccc(C(=O)OCN)c1     COC(=O)c1c[c]ccc1 + NCO[C]=O      4.675
phenyl           NCOC(=O)c1cccc(-c2ccccc2)c1   NCO[C]=O + [c]1cccc(-c2ccccc2)c1  4.675
tert-butyl       CC(C)(C)c1cccc(C(=O)OCN)c1    CC(C)(C)c1c[c]ccc1 + NCO[C]=O     4.679
dimethylamino    CN(C)c1cccc(C(=O)OCN)c1       CN(C)c1c[c]ccc1 + NCO[C]=O        4.680
acetyl           CC(=O)c1cccc(C(=O)OCN)c1      CC(=O)c1c[c]ccc1 + NCO[C]=O       4.680
acetamido        CC(=O)Nc1cccc(C(=O)OCN)c1     CC(=O)Nc1c[c]ccc1 + NCO[C]=O      4.687

substituent  molecule                        product                                 bond dissociation enthalpy (eV)
methoxy      COc1ccc([N+](=O)[O-])o1         COc1c[c]c([N+](=O)[O-])o1 + [H]         5.280
ethyl        CCc1ccc([N+](=O)[O-])o1         CCc1c[c]c([N+](=O)[O-])o1 + [H]         5.281
cyclopropyl  O=[N+]([O-])c1ccc(C2CC2)o1      O=[N+]([O-])c1[c]cc(C2CC2)o1 + [H]      5.282
benzyl       O=[N+]([O-])c1ccc(Cc2ccccc2)o1  O=[N+]([O-])c1[c]cc(Cc2ccccc2)o1 + [H]  5.282
methylthio   CSc1ccc([N+](=O)[O-])o1         CSc1c[c]c([N+](=O)[O-])o1 + [H]         5.284
methyl       Cc1ccc([N+](=O)[O-])o1          Cc1c[c]c([N+](=O)[O-])o1 + [H]          5.286
acetamido    CC(=O)Nc1ccc([N+](=O)[O-])o1    CC(=O)Nc1c[c]c([N+](=O)[O-])o1 + [H]    5.289
acetoxy      CC(=O)Oc1ccc([N+](=O)[O-])o1    CC(=O)Oc1c[c]c([N+](=O)[O-])o1 + [H]    5.291
bromo        O=[N+]([O-])c1ccc(Br)o1         O=[N+]([O-])c1[c]cc(Br)o1 + [H]         5.295
H            O=[N+]([O-])c1ccco1             O=[N+]([O-])c1[c]cco1 + [H]             5.297
carbamoyl    NC(=O)c1ccc([N+](=O)[O-])o1     NC(=O)c1c[c]c([N+](=O)[O-])o1 + [H]     5.304

Proton affinity

substituent  molecule                 product                      proton affinity (eV)
fluoro       O=P(O)(O)Oc1ncccc1F      O=P(O)(O)Oc1[nH+]cccc1F      9.394
chloro       O=P(O)(O)Oc1ncccc1Cl     O=P(O)(O)Oc1[nH+]cccc1Cl     9.440
bromo        O=P(O)(O)Oc1ncccc1Br     O=P(O)(O)Oc1[nH+]cccc1Br     9.459
H            O=P(O)(O)Oc1ccccn1       O=P(O)(O)Oc1cccc[nH+]1       9.578
isopropyl    CC(C)c1cccnc1OP(=O)(O)O  CC(C)c1ccc[nH+]c1OP(=O)(O)O  9.692
amino        Nc1cccnc1OP(=O)(O)O      Nc1ccc[nH+]c1OP(=O)(O)O      9.702
cyclopropyl  O=P(O)(O)Oc1ncccc1C1CC1  O=P(O)(O)Oc1[nH+]cccc1C1CC1  9.710
methoxy      COc1cccnc1OP(=O)(O)O     COc1ccc[nH+]c1OP(=O)(O)O     9.711